Computed positions (Å) and forces (kJ/mol/Å, ±0.9), distorted molecules. Atoms in the order of the SMILES, hydrogens last

## CSC[C@H](O)[C@@H](O)Oc1ccccc1

Energy above the relaxed shape: 896.5 kJ/mol

Positions:
C1 3.763 2.149 0.951
S2 2.592 1.076 1.691
C3 1.117 1.977 1.727
C4 0.417 1.884 0.079
O5 -0.582 2.551 0.223
C6 0.362 0.538 -0.580
O7 1.400 -0.161 -0.716
O8 -0.532 -0.250 0.338
C9 -1.434 -1.113 -0.333
C10 -0.959 -1.772 -1.463
C11 -1.765 -2.811 -1.962
C12 -2.782 -3.366 -1.179
C13 -2.838 -2.597 0.033
C14 -2.420 -1.587 0.445
H15 4.737 1.971 1.188
H16 3.601 3.375 1.455
H17 3.539 2.236 -0.075
H18 0.204 1.383 2.171
H19 1.023 2.903 1.856
H20 1.035 2.470 -0.364
H21 -1.336 2.057 0.617
H22 -0.164 0.708 -1.388
H23 2.011 -0.140 0.120
H24 -0.059 -1.248 -2.034
H25 -1.581 -3.381 -2.774
H26 -3.470 -3.939 -1.426
H27 -3.657 -3.146 0.551
H28 -2.439 -1.170 1.609

Forces:
C1 -298.7 511.6 138.8
S2 118.1 -129.7 228.7
C3 -322.8 -923.7 -405.5
C4 658.9 -598.6 473.2
O5 -1111.4 459.3 62.2
C6 -258.3 63.1 639.2
O7 620.7 -226.2 -27.9
O8 -166.7 98.0 -114.7
C9 545.5 189.9 -14.8
C10 42.6 184.3 -179.8
C11 -81.7 -47.0 178.9
C12 801.5 879.7 246.6
C13 -1158.3 -1690.8 -400.2
C14 563.6 1280.9 876.6
H15 240.9 -104.6 46.8
H16 32.4 -342.3 -143.6
H17 27.5 22.5 -120.6
H18 223.8 88.2 -7.1
H19 8.1 724.3 150.3
H20 459.7 307.6 -342.3
H21 74.0 34.5 -35.2
H22 -242.0 31.5 -454.7
H23 -149.5 33.3 -159.3
H24 -199.4 -183.9 113.5
H25 117.4 -91.7 -304.2
H26 -544.0 -540.0 -205.6
H27 44.2 67.4 81.6
H28 -45.8 -97.4 -320.8

## Nc1ccc(CC(=O)O/N=C\CF)cc1

Energy above the relaxed shape: 494.7 kJ/mol

Positions:
N1 -1.633 3.946 -0.203
C2 -0.771 2.850 -0.169
C3 0.362 2.642 0.527
C4 1.189 1.587 0.443
C5 1.011 0.669 -0.700
C6 1.988 -0.632 -0.761
C7 1.955 -1.495 0.389
O8 2.795 -1.472 1.114
O9 0.875 -2.166 0.767
N10 -0.029 -2.232 -0.397
C11 -1.123 -2.889 0.138
C12 -1.268 -3.600 1.597
F13 -2.350 -4.216 1.667
C14 -0.121 0.781 -1.476
C15 -0.980 1.895 -1.264
H16 -2.134 4.125 -0.931
H17 -1.177 4.691 0.357
H18 0.537 3.341 1.286
H19 2.035 1.512 0.959
H20 1.449 -1.065 -1.665
H21 2.856 -0.285 -0.975
H22 -1.985 -3.044 -0.553
H23 -1.216 -2.752 2.339
H24 -0.285 -4.317 1.670
H25 -0.284 0.192 -2.116
H26 -1.803 2.007 -1.992

Forces:
N1 536.3 -71.5 787.2
C2 -237.8 -221.9 -600.5
C3 -18.8 142.7 220.2
C4 -213.5 -242.0 -550.1
C5 133.5 -66.7 381.6
C6 -859.1 45.7 -322.5
C7 -517.3 111.5 -408.7
O8 850.6 -24.0 708.1
O9 -209.5 -90.0 -190.1
N10 -426.5 -273.7 380.7
C11 218.9 66.9 -112.2
C12 724.4 356.4 -184.8
F13 -466.5 -284.6 25.4
C14 172.0 929.9 892.2
C15 34.1 -20.4 65.5
H16 -314.4 134.3 -507.4
H17 -131.9 -24.2 -108.0
H18 53.2 104.5 116.8
H19 298.7 -26.0 229.6
H20 144.2 -10.2 88.9
H21 558.6 157.2 -107.4
H22 83.8 19.4 44.4
H23 21.9 -97.4 -43.1
H24 -227.8 162.6 11.6
H25 -234.8 -792.4 -882.9
H26 28.0 13.9 65.5

## O=C[C@@H]1C=C[C@@H](Cc2ccccc2)C=C1

Energy above the relaxed shape: 197.3 kJ/mol

Positions:
O1 4.182 1.898 -3.010
C2 3.374 1.748 -2.214
C3 1.922 1.500 -2.326
C4 1.070 2.506 -1.603
C5 0.476 2.240 -0.530
C6 0.194 0.868 0.158
C7 -1.246 0.665 0.246
C8 -1.556 -0.631 1.030
C9 -1.443 -0.698 2.394
C10 -1.576 -1.927 3.023
C11 -2.000 -3.086 2.422
C12 -2.106 -3.016 1.021
C13 -1.846 -1.861 0.357
C14 0.868 -0.064 -0.661
C15 1.702 0.116 -1.811
H16 3.717 1.793 -1.135
H17 1.742 1.567 -3.339
H18 1.088 3.576 -2.029
H19 -0.061 3.165 -0.061
H20 0.639 0.980 1.134
H21 -1.745 0.544 -0.687
H22 -1.687 1.497 0.823
H23 -1.109 0.176 2.937
H24 -1.433 -1.941 4.173
H25 -2.088 -3.936 2.997
H26 -2.407 -3.915 0.526
H27 -1.995 -1.733 -0.747
H28 0.822 -1.162 -0.394
H29 2.106 -0.725 -2.358

Forces:
O1 339.3 55.4 -485.3
C2 -181.3 19.8 605.8
C3 -48.0 -37.3 55.7
C4 343.6 213.1 -473.3
C5 -452.0 115.6 566.3
C6 171.6 402.6 -116.8
C7 -224.8 -133.9 230.0
C8 7.6 -61.9 -104.4
C9 68.2 6.2 -0.4
C10 -20.5 27.7 369.2
C11 97.4 230.4 -173.8
C12 -35.6 -134.5 101.1
C13 -38.5 256.7 -158.4
C14 399.2 -457.8 -388.3
C15 -299.7 40.5 317.4
H16 -42.7 -14.1 -14.3
H17 -68.2 -9.1 -235.2
H18 -0.1 -172.8 73.4
H19 71.3 -182.8 -50.9
H20 7.8 -40.5 55.6
H21 -11.3 38.1 -92.0
H22 0.5 -22.0 -43.0
H23 -18.3 -1.7 21.0
H24 -18.0 1.1 -193.8
H25 -40.5 -174.0 74.4
H26 -5.9 -20.6 -56.2
H27 25.2 -63.3 100.7
H28 -25.7 122.1 -9.3
H29 -0.6 -3.0 24.9